## Calculated tautomeric equilibria (isolated molecules, 298.15 K, ±0.02 eV)

{"tautomer_a": "OCN=C(O)c1cccc(F)c1", "tautomer_b": "O=C(NCO)c1cccc(F)c1", "delta_h_a_to_b_ev": -0.546, "delta_g_a_to_b_ev": -0.551}
{"tautomer_a": "CC(C)(C)c1cccc(C(O)=NCN)c1", "tautomer_b": "CC(C)(C)c1cccc(C(=O)NCN)c1", "delta_h_a_to_b_ev": -0.482, "delta_g_a_to_b_ev": -0.507}
{"tautomer_a": "C=C(O)NCNC(=O)C(N)[N+](=O)[O-]", "tautomer_b": "CC(=O)NCNC(=O)C(N)[N+](=O)[O-]", "delta_h_a_to_b_ev": -1.176, "delta_g_a_to_b_ev": -1.196}
{"tautomer_a": "C=C(O)NCN=C(O)C(N)=[N+]([O-])O", "tautomer_b": "CC(=O)NCNC(=O)C(N)[N+](=O)[O-]", "delta_h_a_to_b_ev": -1.865, "delta_g_a_to_b_ev": -1.910}
{"tautomer_a": "CC(O)=NCN=C(O)C(N)[N+](=O)[O-]", "tautomer_b": "CC(=O)NCNC(=O)C(N)[N+](=O)[O-]", "delta_h_a_to_b_ev": -1.159, "delta_g_a_to_b_ev": -1.184}
{"tautomer_a": "CC(=O)NCNC(O)=C(N)[N+](=O)[O-]", "tautomer_b": "CC(=O)NCNC(=O)C(N)[N+](=O)[O-]", "delta_h_a_to_b_ev": -0.337, "delta_g_a_to_b_ev": -0.364}
{"tautomer_a": "O=C(C=COC(F)(F)F)C=C1C=CNC=C1", "tautomer_b": "O=C(C=COC(F)(F)F)Cc1ccncc1", "delta_h_a_to_b_ev": -0.402, "delta_g_a_to_b_ev": -0.416}
{"tautomer_a": "OC(C=COC(F)(F)F)=Cc1ccncc1", "tautomer_b": "O=C(C=COC(F)(F)F)Cc1ccncc1", "delta_h_a_to_b_ev": -0.237, "delta_g_a_to_b_ev": -0.259}
{"tautomer_a": "C[Si](C)(C)c1c[nH]cn1", "tautomer_b": "C[Si](C)(C)c1cnc[nH]1", "delta_h_a_to_b_ev": -0.097, "delta_g_a_to_b_ev": -0.098}
{"tautomer_a": "CC(=O)NC1CCC(=[N+]([O-])O)C1", "tautomer_b": "CC(=O)NC1CCC([N+](=O)[O-])C1", "delta_h_a_to_b_ev": -0.513, "delta_g_a_to_b_ev": -0.485}
{"tautomer_a": "CC(O)=NC1CCC([N+](=O)[O-])C1", "tautomer_b": "CC(=O)NC1CCC([N+](=O)[O-])C1", "delta_h_a_to_b_ev": -0.667, "delta_g_a_to_b_ev": -0.677}
{"tautomer_a": "C=C(O)NC1CCC(=[N+]([O-])O)C1", "tautomer_b": "CC(=O)NC1CCC([N+](=O)[O-])C1", "delta_h_a_to_b_ev": -1.581, "delta_g_a_to_b_ev": -1.589}
{"tautomer_a": "CC(O)=NC1CCC(=[N+]([O-])O)C1", "tautomer_b": "CC(=O)NC1CCC([N+](=O)[O-])C1", "delta_h_a_to_b_ev": -1.048, "delta_g_a_to_b_ev": -1.036}
{"tautomer_a": "CC(=O)C=C(O)CN(C)C", "tautomer_b": "CC(=O)CC(=O)CN(C)C", "delta_h_a_to_b_ev": 0.097, "delta_g_a_to_b_ev": 0.079}
{"tautomer_a": "CC(O)=CC(=O)CN(C)C", "tautomer_b": "CC(=O)CC(=O)CN(C)C", "delta_h_a_to_b_ev": 0.118, "delta_g_a_to_b_ev": 0.083}
{"tautomer_a": "CC(=O)CC(O)=CN(C)C", "tautomer_b": "CC(=O)CC(=O)CN(C)C", "delta_h_a_to_b_ev": -0.292, "delta_g_a_to_b_ev": -0.281}
{"tautomer_a": "C=C(O)CC(=O)CN(C)C", "tautomer_b": "CC(=O)CC(=O)CN(C)C", "delta_h_a_to_b_ev": -0.458, "delta_g_a_to_b_ev": -0.504}
{"tautomer_a": "CCC1CC(N=C(C)O)CCC1O", "tautomer_b": "CCC1CC(NC(C)=O)CCC1O", "delta_h_a_to_b_ev": -0.558, "delta_g_a_to_b_ev": -0.565}
{"tautomer_a": "C=C(O)NC1CCC(O)C(CC)C1", "tautomer_b": "CCC1CC(NC(C)=O)CCC1O", "delta_h_a_to_b_ev": -1.119, "delta_g_a_to_b_ev": -1.165}